Effects of one substituent (calculated, gas phase)

Length of the C-C bond:

substituent: molecule; length of the C-C bond (Å)
methylsulfonyl: Cc1cccc(S(C)(=O)=O)c1; 1.502
formyl: Cc1cccc(C=O)c1; 1.502
fluoro: Cc1cccc(F)c1; 1.502
mercapto: Cc1cccc(S)c1; 1.502
hydroperoxy: Cc1cccc(OO)c1; 1.502
methoxycarbonyl: COC(=O)c1cccc(C)c1; 1.502
phosphonooxy: Cc1cccc(OP(=O)(O)O)c1; 1.503
dimethoxyphosphoryl: COP(=O)(OC)c1cccc(C)c1; 1.503
azido: Cc1cccc(N=[N+]=[N-])c1; 1.503
methylperoxy: COOc1cccc(C)c1; 1.503
dihydroxyboryl: Cc1cccc(B(O)O)c1; 1.503
methoxymethyl: COCc1cccc(C)c1; 1.503
isopropenyl: C=C(C)c1cccc(C)c1; 1.503
2-hydroxyethyl: Cc1cccc(CCO)c1; 1.503
dimethylphosphino: Cc1cccc(P(C)C)c1; 1.503
2-oxopropyl: CC(=O)Cc1cccc(C)c1; 1.503
aminomethyl: Cc1cccc(CN)c1; 1.503
dimethoxyphosphoryloxy: COP(=O)(OC)Oc1cccc(C)c1; 1.503
cyclopropyl: Cc1cccc(C2CC2)c1; 1.503
dimethylamino: Cc1cccc(N(C)C)c1; 1.503

Length of the C-N bond:

substituent: molecule; length of the C-N bond (Å)
tert-butyl: CCCNS(=O)(=O)CC(C)(C)C; 1.462
vinyl: C=CCS(=O)(=O)NCCC; 1.463
mercapto: CCCNS(=O)(=O)CS; 1.463
ethyl: CCCNS(=O)(=O)CCC; 1.463
H: CCCNS(C)(=O)=O; 1.463
isopropyl: CCCNS(=O)(=O)CC(C)C; 1.463
fluoro: CCCNS(=O)(=O)CF; 1.464
carboxy: CCCNS(=O)(=O)CC(=O)O; 1.464
amino: CCCNS(=O)(=O)CN; 1.464
trifluoromethyl: CCCNS(=O)(=O)CC(F)(F)F; 1.464
hydroxy: CCCNS(=O)(=O)CO; 1.464
chloro: CCCNS(=O)(=O)CCl; 1.464
nitro: CCCNS(=O)(=O)C[N+](=O)[O-]; 1.464
bromo: CCCNS(=O)(=O)CBr; 1.465
ethynyl: C#CCS(=O)(=O)NCCC; 1.465
acetoxy: CCCNS(=O)(=O)COC(C)=O; 1.465
methoxycarbonyl: CCCNS(=O)(=O)CC(=O)OC; 1.466
carbamoyl: CCCNS(=O)(=O)CC(N)=O; 1.466
phenyl: CCCNS(=O)(=O)Cc1ccccc1; 1.466
acetamido: CCCNS(=O)(=O)CNC(C)=O; 1.467

Length of the N:N bond:

substituent: molecule; length of the N:N bond (Å)
methoxycarbonyl: COC(=O)c1cc(N(C)C)[nH]n1; 1.348
nitro: CN(C)c1cc([N+](=O)[O-])n[nH]1; 1.349
cyano: CN(C)c1cc(C#N)n[nH]1; 1.349
carbamoyl: CN(C)c1cc(C(N)=O)n[nH]1; 1.350
vinyl: C=Cc1cc(N(C)C)[nH]n1; 1.354
H: CN(C)c1ccn[nH]1; 1.358
aminomethyl: CN(C)c1cc(CN)n[nH]1; 1.359
tert-butyl: CN(C)c1cc(C(C)(C)C)n[nH]1; 1.359
isopropyl: CC(C)c1cc(N(C)C)[nH]n1; 1.360
acetoxy: CC(=O)Oc1cc(N(C)C)[nH]n1; 1.360
ethyl: CCc1cc(N(C)C)[nH]n1; 1.361
acetamido: CC(=O)Nc1cc(N(C)C)[nH]n1; 1.362
amino: CN(C)c1cc(N)n[nH]1; 1.369